## Bond strengths of CCNC(=O)CS(C)(=O)=O (calculated, gas phase, 298.15 K, ±0.5 kcal/mol)

bond: radicals formed | bond dissociation enthalpy (kcal/mol)
N-H: CC[N]C(=O)CS(C)(=O)=O + hydrogen atom, [H] | 109.1
C-H: [CH2]S(=O)(=O)CC(=O)NCC + hydrogen atom, [H] | 104.8
C-H: [CH2]CNC(=O)CS(C)(=O)=O + hydrogen atom, [H] | 102.8
C-N: CC[NH] + CS(=O)(=O)C[C]=O | 102.1
C-H: CCNC(=O)[CH]S(C)(=O)=O + hydrogen atom, [H] | 100.1
C-N: ethyl radical, [CH2]C + CS(=O)(=O)CC([NH])=O | 99.0
C-H: C[CH]NC(=O)CS(C)(=O)=O + hydrogen atom, [H] | 92.9
C-C: CCN[C]=O + [CH2]S(C)(=O)=O | 91.7
C-C: methyl radical, [CH3] + [CH2]NC(=O)CS(C)(=O)=O | 83.8
C-S: CCNC(=O)C[S](=O)=O + methyl radical, [CH3] | 74.1
C-S: [CH2]C(=O)NCC + C[S](=O)=O | 69.7